## Geometry, calculated (gas phase, Å, at the energy minimum)

28
C8H18N2
C 0.321 1.808 0.564
H -2.638 -0.789 -0.235
H 1.697 -1.564 2.151
H -2.557 -0.393 -1.949
H 0.142 2.290 1.514
H -0.586 1.688 -2.107
H -0.528 -2.223 -0.287
H -0.479 0.199 -3.037
C -0.196 -1.585 -1.106
C -0.166 0.682 -2.111
C -0.879 -0.165 1.648
H 0.317 2.463 -0.294
H -0.591 -2.001 -2.034
H -0.337 0.109 2.549
H 2.734 0.987 1.970
C -0.169 0.386 0.431
H -2.568 0.901 -0.747
C -0.671 -0.141 -0.924
H 2.754 -1.268 0.952
C 1.304 0.672 0.580
H 1.909 0.539 -0.316
H 0.920 0.762 -2.136
C -2.200 -0.104 -0.960
H -0.951 -1.254 1.614
H -1.891 0.232 1.722
N 1.951 0.366 1.822
N 2.466 -0.965 1.880
H 0.893 -1.631 -1.152
SMILES: CC(C)(C)[C@]1(C)C[C@H]1NN

28
C8H18N2
C -1.387 -1.066 -0.183
H 2.294 -0.908 1.485
C 0.636 0.305 0.862
H 1.514 -1.497 0.009
H -2.463 -1.102 -0.094
C -0.692 0.245 0.083
H -2.022 1.403 1.341
H 0.867 -0.158 -2.482
H 0.019 1.830 2.310
H -1.139 2.367 0.156
H -0.177 -2.709 -2.530
H 0.747 -1.740 1.589
H 1.109 2.260 0.016
H -0.929 -1.566 -3.407
C -1.633 1.409 0.324
H -1.489 0.232 -1.970
H 1.286 0.744 2.871
H 2.472 1.450 0.786
H -0.381 0.174 2.781
C 1.583 1.291 0.173
H -2.484 1.353 -0.354
H -0.870 -1.974 0.086
C 1.335 -1.050 0.983
C -0.783 -0.295 -1.328
N 0.344 -0.876 -2.000
H 1.909 0.905 -0.792
N -0.032 -1.826 -3.002
C 0.366 0.798 2.288
SMILES: CC(C)(C)[C@]1(C)C[C@@H]1NN

48
C17H27N3O
H 0.500 -2.935 -0.088
H 1.550 0.599 1.753
N 1.643 1.897 -1.392
C 0.452 -0.741 -1.783
H -1.161 -4.025 1.148
C 2.122 2.604 1.321
C -1.343 -2.084 -0.898
H 0.561 -0.063 -2.628
H -3.175 -0.351 0.133
C 1.362 3.270 -0.996
H -2.774 -4.080 0.431
H 2.980 4.291 3.966
C 2.005 1.153 0.934
H -2.795 -3.550 -1.621
H 1.823 3.946 -1.716
H 0.282 3.426 -1.063
H 0.034 -1.743 1.495
H -0.282 -3.956 -1.292
H 0.150 1.193 -0.166
H -3.190 -1.881 -2.032
C 1.825 3.615 0.403
H -3.589 -1.213 1.614
C 0.761 -2.196 -2.088
O 1.368 -0.347 -0.761
H -1.894 -2.717 -2.886
C 2.647 4.127 2.949
C 1.952 4.936 0.821
C 2.370 5.203 2.115
C -0.974 -1.332 1.504
N -0.913 -0.721 -1.300
H -4.041 -1.895 0.057
H -1.534 -0.323 -1.989
C -1.917 -2.069 0.551
H 1.728 5.744 0.135
C -2.371 -2.590 -1.913
H 2.481 6.216 2.473
H 2.644 1.779 -1.518
C -2.111 -3.496 1.069
H 3.004 0.735 0.779
H -0.908 -0.279 1.238
C 1.210 0.981 -0.345
H -1.358 -1.408 2.522
H 0.399 -2.435 -3.088
N 2.529 2.854 2.573
H 1.826 -2.406 -2.043
C -0.055 -2.925 -1.024
H -2.557 -3.467 2.064
C -3.263 -1.342 0.582
SMILES: CC(C)(C)[C@]1(C)CC[C@H](O[C@H]2Cc3ncccc3CN2)N1

48
C17H27N3O
H 0.215 -1.152 -1.878
H -3.170 2.254 -2.114
H 0.794 1.087 -0.836
H -0.611 1.306 -4.562
H -3.304 0.651 -0.703
H -3.428 -0.274 -2.694
C 2.688 -2.892 1.550
H 1.234 2.062 2.533
H 0.384 1.693 -3.159
C -2.554 -0.100 -3.323
H -2.369 1.639 1.681
C -0.650 -1.024 -1.227
C -0.459 1.693 0.658
C -1.172 0.415 -1.239
C -2.212 2.264 -2.634
C -0.325 0.971 -3.564
O -0.029 0.720 1.633
C -1.976 1.722 0.671
H -2.315 2.660 0.232
N 1.608 -2.217 4.021
H -0.360 -1.286 -0.210
C 2.515 -3.859 2.527
C -2.336 0.535 -0.221
H 0.459 0.089 4.004
C 1.973 -3.468 3.746
H -1.419 -1.727 -1.546
H -2.378 -0.372 0.382
H -2.905 0.309 -4.271
H 3.105 -3.151 0.584
H 0.176 0.010 -3.673
H 1.822 -4.191 4.537
H -2.396 2.613 -3.651
N 2.284 0.868 1.230
C 2.475 -0.503 0.769
C 1.780 -1.289 3.070
C -1.569 0.876 -2.677
H -1.553 2.976 -2.140
H 3.142 1.226 1.630
H 1.754 -0.706 -0.024
H 2.791 -4.889 2.355
C 1.382 0.114 3.427
H 3.464 -0.568 0.314
H 2.155 0.541 4.072
C 1.214 1.014 2.213
C 2.325 -1.576 1.819
H -2.091 -1.064 -3.534
N -0.168 1.355 -0.699
H 0.007 2.645 0.924
SMILES: CC(C)(C)[C@]1(C)CC[C@@H](O[C@H]2Cc3ncccc3CN2)N1

48
C17H27N3O
H 1.089 -4.085 2.772
H -0.961 2.136 -2.394
C 1.546 0.394 0.065
C -1.471 1.806 -1.484
O 0.628 0.908 -0.925
H -5.496 3.634 -2.150
H 1.533 -1.465 -2.053
H 2.841 -2.345 -1.281
C -2.323 3.699 -0.048
H -1.239 3.185 1.721
H -0.612 -1.384 -1.159
H 3.074 -1.888 1.916
C -1.041 3.657 0.754
H 3.536 -0.367 -0.047
H 0.159 -0.554 1.268
H -3.210 5.310 1.062
H 3.744 -2.830 0.575
C 3.027 -2.844 1.396
C 2.084 -1.582 -1.121
C -0.282 -2.255 -0.594
C -3.336 4.605 0.249
C -2.529 2.808 -1.105
H -0.240 -3.104 -1.275
H 2.062 -5.224 0.755
C 1.593 -4.449 0.147
H 3.338 -3.628 2.087
N 1.049 -0.716 0.821
N -3.651 2.794 -1.838
H 0.580 -4.777 -0.080
H 2.148 -4.382 -0.790
H 0.735 -2.360 2.750
N 0.044 2.929 0.111
H 1.825 1.218 0.720
H -0.704 4.671 0.965
H -1.947 0.853 -1.714
C -0.430 1.648 -0.392
C -4.498 4.599 -0.505
H 2.981 0.381 -1.556
C 1.092 -1.954 0.013
C 1.603 -3.123 0.911
H -5.303 5.291 -0.306
C 0.717 -3.269 2.151
H 0.395 3.461 -0.678
H -0.883 1.131 0.467
H -0.316 -3.501 1.893
C -4.605 3.673 -1.537
H -1.027 -2.472 0.172
C 2.684 -0.234 -0.711
SMILES: CC(C)(C)[C@]1(C)CC[C@@H](O[C@@H]2Cc3ncccc3CN2)N1

39
C12H22N4O
H 0.226 -3.067 -0.844
H 2.393 0.163 -1.048
N -0.737 -1.332 5.328
H 0.955 2.789 -0.456
H 0.139 3.106 -1.989
H -1.831 1.942 0.886
C -0.467 -1.074 -1.491
H -1.539 0.212 0.747
H 2.124 -1.731 2.513
C 1.225 -1.134 2.328
C 0.263 -1.312 3.448
H 2.354 -1.861 0.175
H -0.248 1.291 1.267
N 0.406 -0.941 4.697
C -1.096 1.194 0.589
C 1.467 0.040 -0.483
C -1.992 1.485 -1.694
C 1.373 -1.415 -0.019
H -1.347 -2.296 2.490
H 1.293 -2.242 -1.985
H 1.526 0.730 0.356
N -0.926 -1.908 3.316
H 1.524 -0.084 2.281
H -0.635 3.548 -0.472
N -1.545 -1.911 4.509
C 0.777 0.643 -2.806
H -1.799 1.674 -2.750
H 1.456 1.494 -2.780
H -2.622 2.296 -1.327
H -2.563 0.561 -1.611
H 1.335 -0.207 -3.201
H -0.024 0.863 -3.510
O 0.572 -1.558 1.157
C 0.241 0.303 -1.410
C 0.614 -2.094 -1.143
H -0.903 -1.242 -2.476
C -0.700 1.427 -0.873
H -1.272 -1.144 -0.761
C -0.014 2.793 -0.957
SMILES: CC(C)(C)[C@]1(C)CC[C@H](OCc2nnn[nH]2)C1